**Calculated conformers (gas phase, atoms numbered as in the SMILES, hydrogens last, ±0.1 kcal/mol)**

CC(C)[C@]12CCCCC[C@H]1CCC[C@H](CN)S2:

| conformer | shape | relative energy (kcal/mol) |
| --- | --- | --- |
| 1 | C1-C2-C4-C5 71°; C13-C14-C15-N16 -57°; C14-C15-N16-H45 -55° | 0.00 |
| 2 | C1-C2-C4-C5 -51°; C13-C14-C15-N16 60°; C14-C15-N16-H45 70° | 0.51 |
| 3 | C1-C2-C4-C5 -54°; C13-C14-C15-N16 175°; C14-C15-N16-H45 -55° | 1.77 |
| 4 | C1-C2-C4-C5 53°; C13-C14-C15-N16 -62°; C14-C15-N16-H45 72° | 3.76 |
| 5 | C1-C2-C4-C5 -63°; C13-C14-C15-N16 64°; C14-C15-N16-H45 -62° | 4.22 |

CC(C)[C@]12CCCCC[C@@H]1CCC[C@H](CN)S2:

| conformer | shape | relative energy (kcal/mol) |
| --- | --- | --- |
| 1 | C1-C2-C4-C5 -53°; C13-C14-C15-N16 -65°; C14-C15-N16-H45 56° | 0.00 |
| 2 | C1-C2-C4-C5 -52°; C13-C14-C15-N16 165°; C14-C15-N16-H45 -75° | 2.31 |
| 3 | C1-C2-C4-C5 -46°; C13-C14-C15-N16 169°; C14-C15-N16-H45 57° | 3.02 |
| 4 | C1-C2-C4-C5 -51°; C13-C14-C15-N16 168°; C14-C15-N16-H45 -64° | 3.54 |
| 5 | C1-C2-C4-C5 -51°; C13-C14-C15-N16 -70°; C14-C15-N16-H45 -61° | 4.64 |

CC(C)[C@]12CCCCC[C@@H]1CCC[C@@H](CN)S2:

| conformer | shape | relative energy (kcal/mol) |
| --- | --- | --- |
| 1 | C1-C2-C4-C5 -45°; C13-C14-C15-N16 -174°; C14-C15-N16-H45 -56° | 0.00 |
| 2 | C1-C2-C4-C5 -45°; C13-C14-C15-N16 -67°; C14-C15-N16-H45 -58° | 1.04 |
| 3 | C1-C2-C4-C5 80°; C13-C14-C15-N16 -66°; C14-C15-N16-H45 -163° | 1.38 |
| 4 | C1-C2-C4-C5 -46°; C13-C14-C15-N16 62°; C14-C15-N16-H45 174° | 2.53 |
| 5 | C1-C2-C4-C5 -179°; C13-C14-C15-N16 -59°; C14-C15-N16-H45 173° | 2.62 |

CO[C@]1(OC(C)(C)CC=O)N(CCO)[C@H](C)C[C@]1(O)CCl:

| conformer | shape | relative energy (kcal/mol) |
| --- | --- | --- |
| 1 | C1-O2-C3-O4 98°; O2-C3-O4-C5 15°; C3-O4-C5-C6 -73°; O4-C5-C8-C9 -59°; C5-C8-C9-O10 4°; hydrogen bond O14-H···N11 2.26 Å; hydrogen bond O19-H···O10 2.01 Å | 0.00 |
| 2 | C1-O2-C3-O4 68°; O2-C3-O4-C5 58°; C3-O4-C5-C6 -157°; O4-C5-C8-C9 55°; C5-C8-C9-O10 128°; hydrogen bond O14-H···O4 1.90 Å | 1.38 |
| 3 | C1-O2-C3-O4 71°; O2-C3-O4-C5 52°; C3-O4-C5-C6 -155°; O4-C5-C8-C9 166°; C5-C8-C9-O10 96° | 4.23 |
| 4 | C1-O2-C3-O4 108°; O2-C3-O4-C5 -27°; C3-O4-C5-C6 166°; O4-C5-C8-C9 51°; C5-C8-C9-O10 -135°; hydrogen bond O14-H···O4 1.87 Å | 4.53 |
| 5 | C1-O2-C3-O4 65°; O2-C3-O4-C5 47°; C3-O4-C5-C6 -138°; O4-C5-C8-C9 51°; C5-C8-C9-O10 3°; hydrogen bond O14-H···N11 2.22 Å | 5.25 |